Distorted molecules: computed positions (Å) and forces (kcal/mol/Å, ±0.2); atoms in the order of the SMILES, hydrogens last

## C=CC[C@@H]1[C@@H]2CCC[C@H]12

Energy above the relaxed shape: 52.7 kcal/mol

atom x y z Fx Fy Fz
C1 0.051 -2.930 0.151 -0.7 2.0 1.1
C2 0.915 -2.217 -0.571 -3.5 1.2 4.4
C3 1.278 -0.779 -0.334 8.6 -5.2 -77.1
C4 0.560 -0.041 0.635 101.1 -126.8 214.6
C5 -0.760 0.274 1.033 -59.8 20.5 -31.9
C6 -1.580 0.507 -0.218 -21.0 16.2 4.3
C7 -0.803 1.534 -1.071 0.3 -0.6 0.0
C8 0.259 2.171 -0.149 -14.2 22.6 5.2
C9 0.360 1.286 1.077 -12.6 63.7 -29.3
H10 -0.154 -3.963 -0.090 0.3 -0.2 -0.1
H11 -0.473 -2.499 0.993 0.5 0.1 -0.3
H12 1.411 -2.694 -1.410 1.0 1.8 0.8
H13 1.015 -0.206 -1.223 11.4 -10.3 -25.8
H14 2.367 -0.706 -0.263 -4.0 5.0 7.3
H15 1.046 -0.641 1.814 -25.6 30.0 -64.9
H16 -1.286 0.000 1.937 8.3 -11.4 -1.8
H17 -1.769 -0.414 -0.770 1.3 -1.1 1.7
H18 -2.549 0.913 0.074 -3.0 1.0 -3.9
H19 -0.335 1.048 -1.925 0.2 -0.3 -0.5
H20 -1.471 2.291 -1.481 0.3 -0.4 0.3
H21 1.215 2.294 -0.660 1.0 -1.4 1.5
H22 -0.062 3.164 0.169 -0.4 2.9 -3.9
H23 0.649 1.748 2.010 10.4 -9.3 -1.9

## CC(=O)CCP(C)(C)=O

Energy above the relaxed shape: 199.3 kcal/mol

atom x y z Fx Fy Fz
C1 -0.016 2.817 1.648 138.7 -61.4 -148.8
C2 -0.855 1.635 0.597 437.0 273.3 -73.9
O3 -1.731 1.166 0.961 -348.4 -201.4 108.0
C4 0.117 1.522 -0.589 12.2 -18.2 -97.7
C5 -0.139 -0.006 -1.296 -94.1 84.7 123.9
P6 0.337 -1.090 0.196 -24.8 -112.5 -270.3
C7 1.181 -2.605 -1.066 -93.4 152.8 -82.3
C8 -1.082 -2.013 0.500 -74.3 75.4 84.7
O9 1.427 -0.593 0.901 86.1 64.3 119.8
H10 0.979 2.130 2.070 -73.0 57.7 -19.3
H11 -0.732 3.202 2.153 -98.9 44.5 109.7
H12 0.303 3.828 0.960 -4.3 -71.1 37.1
H13 -0.155 2.399 -1.416 9.1 -50.4 49.6
H14 1.328 1.606 -0.516 -75.2 1.9 22.5
H15 0.504 0.025 -2.070 40.9 -17.4 -62.9
H16 -1.299 0.126 -1.497 56.4 -24.9 -2.1
H17 0.410 -2.542 -2.022 27.5 -38.8 66.5
H18 1.957 -2.100 -1.603 28.8 3.3 10.8
H19 1.438 -3.252 -0.358 16.5 -85.4 42.6
H20 -0.856 -2.773 1.210 -3.1 -30.0 -1.9
H21 -1.574 -1.202 1.266 4.8 -40.6 -32.8
H22 -1.852 -2.114 -0.310 31.7 -5.8 16.8